# Computed vibrations (isolated molecules, harmonic)

## NC/C=C\c1cccc(CN)c1, C10H14N2

Frequencies (harmonic, cm-1): 30, 39, 80, 104, 144, 166, 227, 247, 261, 325, 337, 375, 424, 475, 520, 543, 614, 692, 716, 732, 760, 821, 859, 873, 896, 921, 923, 932, 965, 994, 1002, 1016, 1064, 1099, 1104, 1106, 1154, 1174, 1180, 1188, 1240, 1266, 1323, 1330, 1344, 1370, 1392, 1394, 1450, 1473, 1498, 1509, 1521, 1628, 1651, 1660, 1666, 1694, 3010, 3048, 3051, 3098, 3146, 3166, 3168, 3171, 3178, 3198, 3490, 3501, 3573, 3589
Zero-point energy: 591 kJ/mol
Entropy at 298.15 K (vibrations below 60 cm^-1 counted as 60): 457.1 J/(mol K)
Rotational constants (GHz): 1.381, 0.526, 0.423

## CSCSCC(C)=O, C5H10OS2

Frequencies (harmonic, cm-1): 46, 56, 76, 120, 135, 151, 172, 219, 305, 338, 384, 513, 565, 671, 716, 739, 768, 805, 817, 897, 978, 989, 1011, 1041, 1148, 1193, 1226, 1246, 1281, 1354, 1395, 1430, 1457, 1474, 1474, 1488, 1494, 1764, 3043, 3045, 3062, 3068, 3119, 3130, 3133, 3138, 3150, 3167
Zero-point energy: 377 kJ/mol
Entropy at 298.15 K (vibrations below 60 cm^-1 counted as 60): 434.0 J/(mol K)
Rotational constants (GHz): 2.946, 0.775, 0.680

## COC[C@](N)(O)Br, C3H8BrNO2

Frequencies (harmonic, cm-1): 83, 98, 157, 192, 243, 255, 311, 326, 386, 455, 541, 548, 594, 814, 883, 970, 1047, 1079, 1154, 1186, 1205, 1234, 1304, 1370, 1400, 1477, 1480, 1499, 1506, 1518, 1659, 3024, 3038, 3100, 3106, 3153, 3540, 3634, 3742
Zero-point energy: 319 kJ/mol
Entropy at 298.15 K (vibrations below 60 cm^-1 counted as 60): 388.4 J/(mol K)
Rotational constants (GHz): 2.026, 1.488, 1.036

## NCCC(=O)C[C@H](O)C1CCC1, C9H17NO2

Frequencies (harmonic, cm-1): 31, 35, 68, 87, 108, 138, 164, 204, 268, 280, 300, 313, 341, 422, 461, 530, 553, 574, 629, 688, 765, 781, 804, 852, 887, 895, 909, 940, 948, 956, 973, 1006, 1042, 1049, 1066, 1103, 1122, 1136, 1172, 1199, 1206, 1209, 1237, 1259, 1262, 1270, 1274, 1277, 1300, 1331, 1356, 1377, 1403, 1408, 1431, 1434, 1446, 1458, 1483, 1491, 1508, 1519, 1658, 1750, 2997, 3013, 3026, 3034, 3049, 3063, 3066, 3071, 3074, 3083, 3090, 3115, 3128, 3140, 3513, 3598, 3787
Zero-point energy: 676 kJ/mol
Entropy at 298.15 K (vibrations below 60 cm^-1 counted as 60): 477.3 J/(mol K)
Rotational constants (GHz): 2.935, 0.353, 0.339

## OCCC/C=C/c1ccc(F)cc1, C11H13FO

Frequencies (harmonic, cm-1): 16, 40, 69, 88, 131, 168, 203, 293, 302, 342, 376, 411, 421, 432, 440, 493, 530, 557, 645, 720, 780, 811, 824, 827, 854, 869, 897, 944, 956, 975, 982, 999, 1032, 1058, 1110, 1114, 1137, 1179, 1182, 1227, 1238, 1270, 1277, 1308, 1324, 1330, 1349, 1381, 1388, 1397, 1435, 1447, 1478, 1487, 1515, 1552, 1637, 1657, 1702, 2996, 3021, 3034, 3066, 3085, 3100, 3132, 3144, 3183, 3195, 3217, 3218, 3807
Zero-point energy: 567 kJ/mol
Entropy at 298.15 K (vibrations below 60 cm^-1 counted as 60): 465.7 J/(mol K)
Rotational constants (GHz): 2.072, 0.298, 0.294

## OCCC/C=C\c1ccc(F)cc1, C11H13FO

Frequencies (harmonic, cm-1): 16, 39, 74, 96, 142, 190, 210, 277, 309, 327, 357, 412, 423, 425, 473, 510, 565, 619, 654, 712, 741, 769, 814, 836, 848, 860, 876, 918, 964, 983, 999, 1009, 1034, 1049, 1099, 1106, 1113, 1177, 1188, 1189, 1222, 1266, 1275, 1300, 1314, 1325, 1352, 1382, 1405, 1417, 1429, 1444, 1479, 1503, 1510, 1550, 1632, 1655, 1695, 3026, 3031, 3051, 3084, 3100, 3114, 3138, 3159, 3183, 3195, 3217, 3218, 3813
Zero-point energy: 568 kJ/mol
Entropy at 298.15 K (vibrations below 60 cm^-1 counted as 60): 460.7 J/(mol K)
Rotational constants (GHz): 1.403, 0.474, 0.430